Calculated enthalpies of isomers (isolated molecules, 298.15 K)

**C13H15NO (±0.2 kcal/mol)**

isomer: enthalpy above the lowest of these (kcal/mol)
COc1ccc([C@@H]2CC[C@H]2CC#N)cc1: 0.0
COc1ccc([C@@H]2CC[C@@H]2CC#N)cc1: 1.3

**C7H9NO (±0.4 kcal/mol)**

C=C(C)[C@@H](C=O)CC#N: 0.0
C=CC[C@@H](C#N)CC=O: 2.8
C#CCC[C@@H](C#N)CO: 25.0

**C10H13N3S (±0.6 kcal/mol)**

c1ncc2c(n1)S[C@@H]1NCCC[C@@H]1C2: 0.0
CC(C)c1ccnn1Cc1cscn1: 14.4
CC(C)c1cc2sc(NN)cc2cn1: 19.4

**C13H14N4O (±0.3 kcal/mol)**

c1ccc(CN2c3nnoc3[C@@H]3NCC[C@@H]32)cc1: 0.0
c1ccc(CN2c3nnoc3[C@@H]3NCC[C@H]32)cc1: 15.4

**C7H9FO3 (±0.2 kcal/mol)**

C=CO[C@@H](/C=C/F)C(=O)OC: 0.0
C=CO[C@@H](/C=C\F)C(=O)OC: 0.3

**C8H16N2O (±0.2 kcal/mol)**

CN(C)CN(C)/C=C/[C@@H]1CO1: 0.0
CN(C)CN(C)/C=C\[C@@H]1CO1: 3.6

**C11H11N (±0.5 kcal/mol)**

Cc1ccc2ccc(C)nc2c1: 0.0
Cc1ccc(-c2ccccc2)[nH]1: 9.4
C=Cc1c[nH]c2cc(C)ccc12: 17.1
C=Cc1ccc2c(C)c[nH]c2c1: 17.2
c1cc2ccc(C3CC3)cc2[nH]1: 27.5

**C13H24N2O4S2 (±0.3 kcal/mol)**

CCO[C@@H]1CC[C@@H]2CSCC[C@@]2(C=O)C[C@@H](S(N)(=O)=O)N1: 0.0
CCO[C@@H]1CC[C@@H]2CSCC[C@]2(C=O)C[C@H](S(N)(=O)=O)N1: 1.5
CCO[C@@H]1CC[C@@H]2CSCC[C@]2(C=O)C[C@@H](S(N)(=O)=O)N1: 1.8
CCO[C@@H]1CC[C@@H]2CSCC[C@@]2(C=O)C[C@H](S(N)(=O)=O)N1: 1.9